Isomers (computed, gas phase, 298.15 K)

C17H22ClNS (±4 kJ/mol)

isomer,ΔH relative to the lowest isomer listed (kJ/mol)
Cl[C@@H]1CCCCC[C@H]1/N=C/c1cccc2c1CCSC2,0
N[C@@H](c1ccc(Cl)cc1)[C@@H]1CC[C@H]2C[C@@H]3CC[C@@H]3[C@@H]2S1,21

C15H20O2S2 (±1.2 kJ/mol)

isomer,ΔH relative to the lowest isomer listed (kJ/mol)
COc1ccccc1S[C@@]12CCCC[C@H]1SCOC2,0
COc1ccccc1S[C@@]12CCCC[C@@H]1SCOC2,12

C7H7NO2 (±1.9 kJ/mol)

isomer,ΔH relative to the lowest isomer listed (kJ/mol)
N#CCC#CCCC(=O)O,0
CC(=O)OCC#CCC#N,48
COC(=O)CC#CCC#N,53
COC(=O)C#CCCC#N,55
C=C(C#N)CO/C=C/C=O,62
C#CCC(=C=O)NC(C)=O,101

C11H9FN2O (±3 kJ/mol)

isomer,ΔH relative to the lowest isomer listed (kJ/mol)
OCc1ccnc(-c2ccc(F)cc2)n1,0
N#Cc1ccc([C@@H]2C(=O)N[C@H]2CF)cc1,50

C7H7NO6 (±1 kJ/mol)

isomer,ΔH relative to the lowest isomer listed (kJ/mol)
COC(=O)[C@@H]1C(=O)NC(=O)[C@H]1C(=O)O,0
COC(=O)[C@@H]1C(=O)NC(=O)[C@@H]1C(=O)O,5

C7H10F3N5OS (±1.1 kJ/mol)

isomer,ΔH relative to the lowest isomer listed (kJ/mol)
C[C@@H](C(F)(F)F)[C@@](C)(S)n1nnc(/C=N/O)n1,0
C[C@@H](C(F)(F)F)[C@](C)(S)n1nnc(/C=N/O)n1,4
C[C@@H](C(F)(F)F)[C@@](C)(S)n1nnc(/C=N\O)n1,4
C[C@@H](C(F)(F)F)[C@](C)(S)n1nnc(/C=N\O)n1,11

C16H21NO2 (±1.2 kJ/mol)

isomer,ΔH relative to the lowest isomer listed (kJ/mol)
C=C[C@@]12Cc3nc(CO)ccc3[C@@H]1CC[C@@H](OC)C2,0
C=C[C@@]12Cc3nc(CO)ccc3[C@@H]1CC[C@H](OC)C2,7
C=C[C@@]12Cc3nc(CO)ccc3[C@H]1CC[C@H](OC)C2,19
C=C[C@@]12Cc3nc(CO)ccc3[C@H]1CC[C@@H](OC)C2,23

C11H18BNO6S (±1.3 kJ/mol)

isomer,ΔH relative to the lowest isomer listed (kJ/mol)
O=COC(=O)[C@@H]1S[C@@H](NO)C[C@H]2CCC[C@@H]2[C@H]1B(O)O,0
O=COC(=O)[C@@H]1S[C@@H](NO)C[C@@H]2CCC[C@H]2[C@@H]1B(O)O,3
O=COC(=O)[C@@H]1S[C@@H](NO)C[C@@H]2CCC[C@H]2[C@H]1B(O)O,14
O=COC(=O)[C@@H]1S[C@@H](NO)C[C@H]2CCC[C@@H]2[C@@H]1B(O)O,15